# Isomers (computed, isolated molecules, 298.15 K)

## C5H8BrN4OP (±0.01 eV)

isomer                         ΔH relative to the lowest isomer listed (eV)
C[P@@](C/C=N/O)c1nnc(Br)[nH]1  0.006
C[P@@](C/C=N\O)c1nnc(Br)[nH]1  0.000

## C4H5F2NO2 (±0.018 eV)

isomer                     ΔH relative to the lowest isomer listed (eV)
N=C(CC(F)F)C(=O)O          0.000
O=[N+]([O-])/C=C/CC(F)F    3.458
N=C(CC(=O)O)C(F)F          0.088
N#CC(O)(O)CC(F)F           0.552
O=[N+]([O-])C/C=C/C(F)F    3.538
N#C[C@@](O)(CO)C(F)F       0.915
C/C(=C\C(F)F)[N+](=O)[O-]  3.531
O=C(CO)/N=C/C(F)F          1.053

## C14H20N2O2 (±0.012 eV)

isomer                                                   ΔH relative to the lowest isomer listed (eV)
C[C@@H](Nc1cnco1)[C@@H]1C[C@@H](C=O)[C@@]2(C)CC[C@@H]12  0.000
C[C@@H](Nc1cnco1)[C@H]1C[C@@H](C=O)[C@@]2(C)CC[C@H]12    0.874
C[C@@H](Nc1cnco1)[C@@H]1C[C@H](C=O)[C@]2(C)CC[C@@H]12    0.887
C[C@@H](Nc1cnco1)[C@@H]1C[C@H](C=O)[C@@]2(C)CC[C@@H]12   0.009

## C12H24N2O2S (±0.012 eV)

isomer                                ΔH relative to the lowest isomer listed (eV)
NS(=O)(=O)[C@@]12CCCCCC[C@H]1CCCCN2   0.000
NS(=O)(=O)[C@@]12CCCCCC[C@@H]1CCCCN2  0.056

## C10H10BNO3 (±0.011 eV)

isomer                            ΔH relative to the lowest isomer listed (eV)
N#Cc1ccc(/C=C/[C@@H](O)B(O)O)cc1  0.000
N#Cc1ccc(/C=C\[C@@H](O)B(O)O)cc1  0.179

## C7H12N2 (±0.008 eV)

isomer           ΔH relative to the lowest isomer listed (eV)
CC(C)C/C=N\CC#N  0.106
CC(C)C/C=N/CC#N  0.000

## C9H15N3O2S2 (±0.03 eV)

isomer                               ΔH relative to the lowest isomer listed (eV)
CC(C)(SCCS(N)(=O)=O)c1cnccn1         0.000
NS(=O)(=O)[C@@H]1CCN[C@H]1NCc1ccsc1  0.341

## C8H10F5O2P (±0.011 eV)

isomer                                        ΔH relative to the lowest isomer listed (eV)
C[P@@](CC(F)F)[C@@]1(C(=O)C(F)(F)F)C[C@@H]1O  0.000
C[P@@](CC(F)F)[C@]1(C(=O)C(F)(F)F)C[C@@H]1O   0.114
C[P@@](CC(F)F)[C@@]1(C(=O)C(F)(F)F)C[C@H]1O   0.050
C[P@@](CC(F)F)[C@]1(C(=O)C(F)(F)F)C[C@H]1O    0.038